## Computed bond strengths (isolated molecules, 298.15 K, machine-learned potential, ±2 kJ/mol)

### OCCC=CC=CB(O)O

bond: radicals formed | bond dissociation enthalpy (kJ/mol)
C-C: [CH2]O + [CH2]C=CC=CB(O)O | 275.1
C-H: OC[CH]C=CC=CB(O)O + [H] (hydrogen atom) | 330.3
C-O: [OH] (hydroxyl radical) + [CH2]CC=CC=CB(O)O | 394.5
C-H: O[CH]CC=CC=CB(O)O + [H] (hydrogen atom) | 396.4
C-H: OCCC=C[C]=CB(O)O + [H] (hydrogen atom) | 416.7
C-H: OCCC=[C]C=CB(O)O + [H] (hydrogen atom) | 419.2
C-C: [CH2]CO + [CH]=CC=CB(O)O | 427.8
C-H: OCCC=CC=[C]B(O)O + [H] (hydrogen atom) | 438.3
O-H: [O]CCC=CC=CB(O)O + [H] (hydrogen atom) | 439.1
C-H: OCC[C]=CC=CB(O)O + [H] (hydrogen atom) | 454.8
C-C: [CH]=CCCO + [CH]=CB(O)O | 477.0
O-H: [O]B(O)C=CC=CCCO + [H] (hydrogen atom) | 481.8
C-B: [CH]=CC=CCCO + O[B]O | 486.2
B-O: O[B]C=CC=CCCO + [OH] (hydroxyl radical) | 623.4

### OCCC=CC=COC(F)(F)F

C-C: [CH2]O + [CH2]C=CC=COC(F)(F)F | 280.1
C-O: [O]C=CC=CCCO + F[C](F)F | 296.1
C-H: OC[CH]C=CC=COC(F)(F)F + [H] (hydrogen atom) | 341.5
C-O: [OH] (hydroxyl radical) + [CH2]CC=CC=COC(F)(F)F | 397.3
C-H: O[CH]CC=CC=COC(F)(F)F + [H] (hydrogen atom) | 397.5
C-C: [CH2]CO + [CH]=CC=COC(F)(F)F | 430.3
C-H: OCCC=[C]C=COC(F)(F)F + [H] (hydrogen atom) | 433.8
O-H: [O]CCC=CC=COC(F)(F)F + [H] (hydrogen atom) | 441.6
C-H: OCCC=C[C]=COC(F)(F)F + [H] (hydrogen atom) | 441.7
C-H: OCC[C]=CC=COC(F)(F)F + [H] (hydrogen atom) | 456.8
C-O: [CH]=CC=CCCO + [O]C(F)(F)F | 460.1
C-H: OCCC=CC=[C]OC(F)(F)F + [H] (hydrogen atom) | 471.7
C-C: [CH]=CCCO + [CH]=COC(F)(F)F | 501.2
C-F: OCCC=CC=CO[C](F)F + [F] (fluorine atom) | 534.7

### SC=CC=Cc1ccco1

S-H: [S]C=CC=Cc1ccco1 + [H] (hydrogen atom) | 309.5
C-S: [SH] (sulfanyl radical) + [CH]=CC=Cc1ccco1 | 370.5
C-H: SC=[C]C=Cc1ccco1 + [H] (hydrogen atom) | 406.8
C-H: SC=C[C]=Cc1ccco1 + [H] (hydrogen atom) | 421.5
C-H: S[C]=CC=Cc1ccco1 + [H] (hydrogen atom) | 441.0
C-H: SC=CC=[C]c1ccco1 + [H] (hydrogen atom) | 447.5
C-C: [CH]=CS + [CH]=Cc1ccco1 | 500.7
C-H: SC=CC=Cc1cc[c]o1 + [H] (hydrogen atom) | 501.2
C-H: SC=CC=Cc1c[c]co1 + [H] (hydrogen atom) | 501.7
C-H: SC=CC=Cc1[c]cco1 + [H] (hydrogen atom) | 502.0
C-C: [CH]=CC=CS + [c]1ccco1 | 538.3

### C#CC=CC=N

C-H: C#CC=C[C]=N + [H] (hydrogen atom) | 378.3
N-H: C#CC=CC=[N] + [H] (hydrogen atom) | 381.5
C-H: C#C[C]=CC=N + [H] (hydrogen atom) | 426.1
C-C: [CH]=CC#C + [CH]=N | 441.8
C-H: C#CC=[C]C=N + [H] (hydrogen atom) | 455.7
C-H: [C]#CC=CC=N + [H] (hydrogen atom) | 548.3
C-C: [C]#C + [CH]=CC=N | 580.8

### C#CC=CC=NC=O

C-H: C#CC=CC=N[C]=O + [H] (hydrogen atom) | 278.3
C-N: C#CC=CC=[N] + [CH]=O (formyl radical) | 322.9
C-H: C#CC=C[C]=NC=O + [H] (hydrogen atom) | 417.7
C-H: C#C[C]=CC=NC=O + [H] (hydrogen atom) | 432.4
C-C: [CH]=CC#C + [CH]=NC=O | 456.0
C-H: C#CC=[C]C=NC=O + [H] (hydrogen atom) | 458.6
C-H: [C]#CC=CC=NC=O + [H] (hydrogen atom) | 552.5
C-C: [C]#C + [CH]=CC=NC=O | 584.6

### C#CC=CC=NCC#N

C-N: C#CC=CC=[N] + [CH2]C#N | 277.6
C-H: C#CC=CC=N[CH]C#N + [H] (hydrogen atom) | 323.5
C-C: C#CC=CC=N[CH2] + [C]#N | 406.5
C-H: C#CC=C[C]=NCC#N + [H] (hydrogen atom) | 414.9
C-H: C#C[C]=CC=NCC#N + [H] (hydrogen atom) | 426.9
C-C: [CH]=CC#C + [CH]=NCC#N | 453.1
C-H: C#CC=[C]C=NCC#N + [H] (hydrogen atom) | 453.7
C-H: [C]#CC=CC=NCC#N + [H] (hydrogen atom) | 550.1
C-C: [C]#C + [CH]=CC=NCC#N | 581.5

### C#CC=CC=NCCl

C-Cl: C#CC=CC=N[CH2] + [Cl] (chlorine atom) | 264.8
C-N: C#CC=CC=[N] + [CH2]Cl | 309.6
C-H: C#CC=CC=N[CH]Cl + [H] (hydrogen atom) | 320.4
C-H: C#CC=C[C]=NCCl + [H] (hydrogen atom) | 414.3
C-H: C#C[C]=CC=NCCl + [H] (hydrogen atom) | 426.4
C-C: [CH]=CC#C + [CH]=NCCl | 453.0
C-H: C#CC=[C]C=NCCl + [H] (hydrogen atom) | 454.2
C-H: [C]#CC=CC=NCCl + [H] (hydrogen atom) | 549.3
C-C: [C]#C + [CH]=CC=NCCl | 584.5

### C#CCC=CC=N

C-H: C#C[CH]C=CC=N + [H] (hydrogen atom) | 319.4
C-C: C#C[CH2] + [CH]=CC=N | 378.4
N-H: C#CCC=CC=[N] + [H] (hydrogen atom) | 380.9
C-H: C#CCC=C[C]=N + [H] (hydrogen atom) | 404.3
C-C: [CH]=CCC#C + [CH]=N | 437.1
C-C: [C]#C + [CH2]C=CC=N | 444.7
C-H: C#CCC=[C]C=N + [H] (hydrogen atom) | 448.7
C-H: C#CC[C]=CC=N + [H] (hydrogen atom) | 460.8
C-H: [C]#CCC=CC=N + [H] (hydrogen atom) | 559.0